A relaxed molecule: calculated positions (Å); atoms in the order of the SMILES, hydrogens last

CO/C=C/C(=O)OCc1ccc(Cl)cc1

Bonds of each atom but hydrogen, with their lengths:
C1: O2 1.42, H16 1.08, H17 1.09, H18 1.09
O2: C1 1.42, C3 1.34
C3: O2 1.34, C4 1.35, H19 1.08
C4: C3 1.35, C5 1.47, H20 1.08
C5: C4 1.47, O6 1.21, O7 1.35
O6: C5 1.21
O7: C5 1.35, C8 1.44
C8: O7 1.44, C9 1.50, H21 1.09, H22 1.08
C9: C8 1.50, C10 1.39, C15 1.39
C10: C9 1.39, C11 1.39, H23 1.08
C11: C10 1.39, C12 1.38, H24 1.08
C12: C11 1.38, Cl13 1.74, C14 1.39
Cl13: C12 1.74
C14: C12 1.39, C15 1.39, H25 1.08
C15: C9 1.39, C14 1.39, H26 1.08

26
CO/C=C/C(=O)OCc1ccc(Cl)cc1
C 2.55 -0.89 4.13
O 3.27 -1.10 2.92
C 2.53 -1.20 1.81
C 1.19 -1.12 1.71
C 0.59 -1.27 0.38
O 1.19 -1.48 -0.65
O -0.75 -1.14 0.46
C -1.45 -1.22 -0.80
C -1.48 0.11 -1.50
C -0.53 0.43 -2.47
C -0.55 1.67 -3.10
C -1.52 2.59 -2.74
Cl -1.55 4.14 -3.52
C -2.48 2.30 -1.78
C -2.45 1.05 -1.17
H 3.30 -0.84 4.91
H 1.99 0.04 4.08
H 1.87 -1.72 4.32
H 3.14 -1.36 0.93
H 0.53 -0.96 2.55
H -0.97 -1.98 -1.42
H -2.45 -1.53 -0.53
H 0.24 -0.29 -2.72
H 0.19 1.92 -3.85
H -3.23 3.03 -1.53
H -3.19 0.81 -0.42